Conformers (computed, isolated molecules, atoms numbered as in the SMILES, hydrogens last, ±0.4 kJ/mol)

COC(=O)[C@H]1CC[C@@H](N(C)C)CN1CN[C@]12CCCC[C@H]1CCC2:

conformer,shape,ΔE (kJ/mol)
1,C1-O2-C3-O4 0°; O2-C3-C5-C6 -155°; C7-C8-N9-C10 -165°; C12-N13-C14-N15 -68°; N13-C14-N15-C16 -77°,0.0
2,C1-O2-C3-O4 2°; O2-C3-C5-C6 98°; C7-C8-N9-C10 179°; C12-N13-C14-N15 73°; N13-C14-N15-C16 173°,0.9
3,C1-O2-C3-O4 2°; O2-C3-C5-C6 81°; C7-C8-N9-C10 -77°; C12-N13-C14-N15 76°; N13-C14-N15-C16 -166°,1.4
4,C1-O2-C3-O4 0°; O2-C3-C5-C6 -158°; C7-C8-N9-C10 -179°; C12-N13-C14-N15 -73°; N13-C14-N15-C16 172°,2.8
5,C1-O2-C3-O4 1°; O2-C3-C5-C6 97°; C7-C8-N9-C10 -177°; C12-N13-C14-N15 74°; N13-C14-N15-C16 -167°,13.4

C=C(C)CC(=O)N(C)CF:

conformer,shape,ΔE (kJ/mol)
1,C1-C2-C4-C5 -132°; C2-C4-C5-O6 -103°; C4-C5-N7-C8 175°; C5-N7-C9-F10 83°,0.0
2,C1-C2-C4-C5 -4°; C2-C4-C5-O6 102°; C4-C5-N7-C8 -174°; C5-N7-C9-F10 -85°,2.4
3,C1-C2-C4-C5 -136°; C2-C4-C5-O6 -105°; C4-C5-N7-C8 -176°; C5-N7-C9-F10 -90°,3.0
4,C1-C2-C4-C5 113°; C2-C4-C5-O6 -1°; C4-C5-N7-C8 -173°; C5-N7-C9-F10 -81°,4.5
5,C1-C2-C4-C5 5°; C2-C4-C5-O6 -100°; C4-C5-N7-C8 -180°; C5-N7-C9-F10 -98°,7.2